# Conformers, calculated (isolated molecules, atoms numbered as in the SMILES, hydrogens last, machine-learned potential, ±0.4 kJ/mol)

## OCO[C@H]1CNC[C@@H](NO)C1

conformer: shape | relative energy (kJ/mol)
1: H12-O1-C2-O3 63°; O1-C2-O3-C4 73°; C2-O3-C4-C5 88°; C7-C8-N9-O10 -75°; C8-N9-O10-H23 127°; O3 on C4 equatorial; N9 on C8 equatorial | 0.0
2: H12-O1-C2-O3 65°; O1-C2-O3-C4 68°; C2-O3-C4-C5 137°; C7-C8-N9-O10 -55°; C8-N9-O10-H23 -124°; O3 on C4 equatorial; N9 on C8 equatorial | 1.7
3: H12-O1-C2-O3 62°; O1-C2-O3-C4 72°; C2-O3-C4-C5 88°; C7-C8-N9-O10 73°; C8-N9-O10-H23 -126°; O3 on C4 equatorial; N9 on C8 equatorial | 4.0
4: H12-O1-C2-O3 88°; O1-C2-O3-C4 -69°; C2-O3-C4-C5 100°; C7-C8-N9-O10 -75°; C8-N9-O10-H23 127°; O3 on C4 equatorial; N9 on C8 equatorial | 7.8
5: H12-O1-C2-O3 -83°; O1-C2-O3-C4 72°; C2-O3-C4-C5 139°; C7-C8-N9-O10 -168°; C8-N9-O10-H23 -124°; O3 on C4 equatorial; N9 on C8 equatorial | 11.7

## OCOCCc1nnc(B(O)O)[nH]1

1: H14-O1-C2-O3 68°; O1-C2-O3-C4 67°; C2-O3-C4-C5 -179°; O3-C4-C5-C6 -65°; C4-C5-C6-N7 -133°; hydrogen bond N13-H···O3 2.25 Å | 0.0
2: H14-O1-C2-O3 89°; O1-C2-O3-C4 78°; C2-O3-C4-C5 -151°; O3-C4-C5-C6 70°; C4-C5-C6-N7 173°; hydrogen bond N13-H···O1 2.01 Å | 4.8
3: H14-O1-C2-O3 87°; O1-C2-O3-C4 -76°; C2-O3-C4-C5 176°; O3-C4-C5-C6 -67°; C4-C5-C6-N7 -138°; hydrogen bond N13-H···O3 2.24 Å | 6.9
4: H14-O1-C2-O3 66°; O1-C2-O3-C4 67°; C2-O3-C4-C5 177°; O3-C4-C5-C6 -59°; C4-C5-C6-N7 132° | 15.1
5: H14-O1-C2-O3 63°; O1-C2-O3-C4 69°; C2-O3-C4-C5 85°; O3-C4-C5-C6 178°; C4-C5-C6-N7 -85° | 17.1

## OCOCc1cccc2nnccc12

1: H15-O1-C2-O3 65°; O1-C2-O3-C4 65°; C2-O3-C4-C5 68°; O3-C4-C5-C6 -119° | 0.0
2: H15-O1-C2-O3 66°; O1-C2-O3-C4 68°; C2-O3-C4-C5 -179°; O3-C4-C5-C6 115° | 4.2
3: H15-O1-C2-O3 72°; O1-C2-O3-C4 74°; C2-O3-C4-C5 -165°; O3-C4-C5-C6 -105° | 4.5
4: H15-O1-C2-O3 -68°; O1-C2-O3-C4 -66°; C2-O3-C4-C5 -176°; O3-C4-C5-C6 2° | 5.0
5: H15-O1-C2-O3 -62°; O1-C2-O3-C4 -61°; C2-O3-C4-C5 101°; O3-C4-C5-C6 -119° | 6.1

## OCON(B(O)O)c1nnsn1

1: H13-O1-C2-O3 49°; O1-C2-O3-N4 59°; C2-O3-N4-B5 -97°; O3-N4-B5-O6 5°; N4-B5-O6-H16 -178°; hydrogen bond O7-H···N9 1.94 Å | 0.0
2: H13-O1-C2-O3 -54°; O1-C2-O3-N4 -62°; C2-O3-N4-B5 -87°; O3-N4-B5-O6 8°; N4-B5-O6-H16 180°; hydrogen bond O7-H···N9 1.94 Å | 0.0
3: H13-O1-C2-O3 65°; O1-C2-O3-N4 -162°; C2-O3-N4-B5 -94°; O3-N4-B5-O6 9°; N4-B5-O6-H16 180°; hydrogen bond O7-H···N9 1.95 Å | 12.7
4: H13-O1-C2-O3 86°; O1-C2-O3-N4 -66°; C2-O3-N4-B5 -97°; O3-N4-B5-O6 -177°; N4-B5-O6-H16 3°; hydrogen bond O6-H···N9 1.97 Å; hydrogen bond O7-H···O3 2.22 Å | 16.6